**Heats of reaction, computed (gas phase, 298.15 K, machine-learned potential, ±0.03 eV)**

reaction	reaction enthalpy (eV)	ΔG (eV)
C#CCC=CC(OC=C)N(C)C + ClCl -> C#CCC=CC(OC=C)N(C)CCl + Cl	-1.379	-1.327
C#CCC=CC(OC=C)N(C)C + [H][H] -> C#CCC=CC(OCC)N(C)C	-1.183	-0.806